## Bond lengths and angles of O=C(O)CNS(=O)(=O)C[N+](=O)[O-] (computed, gas phase, atoms numbered as in the SMILES, hydrogens last)

bond: length (Å)
- O1=C2: 1.203
- C2-O3: 1.339
- C2-C4: 1.512
- C4-N5: 1.442
- N5-S6: 1.619
- S6=O7: 1.419
- S6=O8: 1.426
- S6-C9: 1.793
- C9-N10: 1.490
- N10=O11: 1.215
- N10-O12: 1.223

angle: value (degrees)
- O1-C2-O3: 123.7
- O1-C2-C4: 125.8
- O3-C2-C4: 110.5
- C2-C4-N5: 114.9
- C4-N5-S6: 121.9
- N5-S6-O7: 108.2
- N5-S6-O8: 106.8
- N5-S6-C9: 108.0
- O7-S6-O8: 122.7
- O7-S6-C9: 105.6
- O8-S6-C9: 104.7
- S6-C9-N10: 111.9
- C9-N10-O11: 116.8
- C9-N10-O12: 117.5